Bonds broken and formed, computed (gas phase, 298.15 K, bond dissociation enthalpies in kcal/mol, ±0.5 kcal/mol)

CC1CC=CCC1 + O → CC1CC=C(O)CC1 + [H][H]; broken C-H in CC1CC=CCC1 109.5, O-H in O 118.6; formed C-O in CC1CC=C(O)CC1 110.2, H-H in [H][H] 104.1; ΔH 228.1 - 214.3 = 13.8 kcal/mol